Conformers (calculated, isolated molecules, atoms numbered as in the SMILES, hydrogens last, from a machine-learned potential, ±0.4 kJ/mol):

**C#CC/C=C/N(C)CC#N**

| conformer | shape | relative energy (kJ/mol) |
| --- | --- | --- |
| 1 | C2-C3-C4-C5 2°; C4-C5-N6-C7 8°; C5-N6-C8-C9 -74° | 0.00 |
| 2 | C2-C3-C4-C5 118°; C4-C5-N6-C7 -8°; C5-N6-C8-C9 73° | 2.51 |
| 3 | C2-C3-C4-C5 117°; C4-C5-N6-C7 -143°; C5-N6-C8-C9 -70° | 2.86 |
| 4 | C2-C3-C4-C5 -126°; C4-C5-N6-C7 -9°; C5-N6-C8-C9 74° | 3.59 |
| 5 | C2-C3-C4-C5 124°; C4-C5-N6-C7 143°; C5-N6-C8-C9 71° | 4.49 |

**C#CC/C=C\N(C)CC#N**

| conformer | shape | relative energy (kJ/mol) |
| --- | --- | --- |
| 1 | C2-C3-C4-C5 101°; C4-C5-N6-C7 157°; C5-N6-C8-C9 -68° | 0.00 |
| 2 | C2-C3-C4-C5 81°; C4-C5-N6-C7 149°; C5-N6-C8-C9 78° | 2.55 |
| 3 | C2-C3-C4-C5 141°; C4-C5-N6-C7 -158°; C5-N6-C8-C9 66° | 4.00 |
| 4 | C2-C3-C4-C5 -103°; C4-C5-N6-C7 -161°; C5-N6-C8-C9 -163° | 4.48 |

**C=C(/C=C/c1ccc(C#N)cc1)C(C)=O**

| conformer | shape | relative energy (kJ/mol) |
| --- | --- | --- |
| 1 | C1-C2-C3-C4 -179°; C3-C4-C5-C6 12°; C1-C2-C13-C14 0° | 0.00 |
| 2 | C1-C2-C3-C4 -28°; C3-C4-C5-C6 -4°; C1-C2-C13-C14 7° | 0.03 |
| 3 | C1-C2-C3-C4 38°; C3-C4-C5-C6 15°; C1-C2-C13-C14 -180° | 8.31 |
| 4 | C1-C2-C3-C4 -166°; C3-C4-C5-C6 13°; C1-C2-C13-C14 -136° | 10.46 |

**O=S(=O)(c1ncns1)N(CCO)c1cncnc1**

| conformer | shape | relative energy (kJ/mol) |
| --- | --- | --- |
| 1 | O1-S2-C4-N5 60°; O1-S2-N9-C10 -32°; S2-N9-C10-C11 104°; N9-C10-C11-O12 -75°; C10-C11-O12-H24 28°; hydrogen bond O12-H···O1 2.07 Å | 0.00 |
| 2 | O1-S2-C4-N5 -54°; O1-S2-N9-C10 -156°; S2-N9-C10-C11 -58°; N9-C10-C11-O12 -57°; C10-C11-O12-H24 175° | 1.49 |
| 3 | O1-S2-C4-N5 -166°; O1-S2-N9-C10 -163°; S2-N9-C10-C11 107°; N9-C10-C11-O12 58°; C10-C11-O12-H24 75° | 1.92 |
| 4 | O1-S2-C4-N5 166°; O1-S2-N9-C10 161°; S2-N9-C10-C11 -101°; N9-C10-C11-O12 -176°; C10-C11-O12-H24 -78° | 2.68 |
| 5 | O1-S2-C4-N5 66°; O1-S2-N9-C10 -30°; S2-N9-C10-C11 118°; N9-C10-C11-O12 173°; C10-C11-O12-H24 172° | 3.47 |

**COc1c[nH]c2cc(SC)ccc12**

| conformer | shape | relative energy (kJ/mol) |
| --- | --- | --- |
| 1 | C1-O2-C3-C4 0°; C7-C8-S9-C10 -113° | 0.00 |
| 2 | C1-O2-C3-C4 0°; C7-C8-S9-C10 122° | 0.10 |
| 3 | C1-O2-C3-C4 108°; C7-C8-S9-C10 115° | 8.34 |

**NC[C@@H]1Cc2ccoc2O1**

| conformer | shape | relative energy (kJ/mol) |
| --- | --- | --- |
| 1 | H11-N1-C2-C3 67°; N1-C2-C3-C4 58° | 0.00 |
| 2 | H11-N1-C2-C3 -63°; N1-C2-C3-C4 -180° | 0.10 |
| 3 | H11-N1-C2-C3 58°; N1-C2-C3-C4 60° | 1.15 |
| 4 | H11-N1-C2-C3 -76°; N1-C2-C3-C4 -68° | 4.33 |
| 5 | H11-N1-C2-C3 -60°; N1-C2-C3-C4 -67° | 6.36 |

19
NC[C@@H]1Cc2ccoc2O1 conformer 1, 0.00 kJ/mol
N 2.31 -0.63 0.30
C 1.46 -1.01 1.42
C 0.04 -0.55 1.16
C -0.59 -1.11 -0.15
C -1.10 0.15 -0.77
C -1.76 0.78 -1.88
C -1.64 2.12 -1.66
O -0.94 2.38 -0.49
C -0.65 1.17 -0.03
O 0.07 0.92 1.07
H 2.38 0.37 0.26
H 3.24 -1.00 0.43
H 1.44 -2.10 1.50
H 1.78 -0.61 2.39
H -0.59 -0.78 2.02
H 0.17 -1.60 -0.75
H -1.37 -1.84 0.09
H -2.26 0.33 -2.72
H -1.99 2.99 -2.19

19
NC[C@@H]1Cc2ccoc2O1 conformer 2, 0.10 kJ/mol
N 0.57 -3.04 -0.02
C 0.83 -1.76 -0.66
C -0.40 -0.90 -0.61
C -0.19 0.50 -1.28
C -0.31 1.41 -0.10
C -0.27 2.74 0.42
C -0.54 2.63 1.75
O -0.75 1.31 2.11
C -0.60 0.64 0.96
O -0.72 -0.68 0.82
H 0.36 -2.89 0.96
H 1.39 -3.63 -0.06
H 1.66 -1.19 -0.21
H 1.08 -1.93 -1.71
H -1.25 -1.43 -1.01
H 0.79 0.53 -1.76
H -0.94 0.68 -2.05
H -0.07 3.67 -0.10
H -0.62 3.34 2.55

19
NC[C@@H]1Cc2ccoc2O1 conformer 3, 1.15 kJ/mol
N 2.14 1.15 -0.46
C 2.07 0.50 0.83
C 0.74 -0.14 1.17
C 0.29 -1.26 0.18
C -0.99 -0.68 -0.35
C -2.11 -0.80 -1.24
C -2.84 0.34 -1.06
O -2.26 1.17 -0.12
C -1.17 0.50 0.26
O -0.27 0.94 1.15
H 1.43 1.86 -0.52
H 1.96 0.49 -1.21
H 2.84 -0.28 0.89
H 2.31 1.24 1.60
H 0.75 -0.51 2.20
H 0.16 -2.21 0.70
H 1.05 -1.41 -0.59
H -2.35 -1.59 -1.92
H -3.75 0.70 -1.49

19
NC[C@@H]1Cc2ccoc2O1 conformer 4, 4.33 kJ/mol
N -0.32 2.08 2.07
C 0.26 0.77 1.77
C 0.79 0.78 0.35
C -0.34 0.86 -0.71
C -0.37 -0.57 -1.18
C -0.99 -1.57 -2.00
C -0.22 -2.68 -1.86
O 0.86 -2.45 -1.00
C 0.70 -1.18 -0.65
O 1.52 -0.49 0.16
H 0.42 2.76 2.24
H -0.88 2.04 2.91
H 1.06 0.47 2.44
H -0.53 0.02 1.83
H 1.53 1.57 0.23
H -1.25 1.21 -0.23
H -0.10 1.56 -1.51
H -1.87 -1.51 -2.60
H -0.27 -3.68 -2.25